A distorted molecule: calculated positions (pm) and forces (nN, ±0.014); atoms in the order of the SMILES, hydrogens last

# CP(C)/C(Cc1ccc(C#N)cc1)=N\O

Energy above the relaxed shape: 74 zJ

C1: at (242.8, -72.8, -13.5); force (-2.193, -2.949, -0.902)
P2: at (196.4, -85.0, 162.1); force (0.281, -0.983, 0.561)
C3: at (180.4, 91.9, 198.4); force (3.451, 0.699, 1.220)
C4: at (19.8, -137.9, 153.6); force (-0.659, 0.469, 1.909)
C5: at (-51.3, -180.8, 31.6); force (3.480, 2.278, -3.400)
C6: at (-86.7, -61.2, -57.0); force (-0.243, -0.355, -2.486)
C7: at (-71.2, -65.0, -200.4); force (1.100, -3.660, 3.053)
C8: at (-109.0, 36.5, -280.7); force (-0.513, 2.103, -0.330)
C9: at (-164.5, 152.8, -224.2); force (-0.099, -0.007, 1.272)
C10: at (-200.2, 262.8, -309.6); force (0.327, -1.448, 1.623)
N11: at (-231.1, 354.0, -372.2); force (-0.419, 1.376, -1.166)
C12: at (-183.1, 161.2, -84.1); force (0.872, -1.034, -1.166)
C13: at (-142.6, 52.5, -2.7); force (-0.615, 1.224, -1.493)
N14: at (-56.9, -143.9, 257.9); force (1.457, 0.264, 0.232)
O15: at (12.7, -99.6, 374.1); force (1.317, 0.441, -2.442)
H16: at (343.0, -41.2, -19.7); force (1.998, 0.762, -0.034)
H17: at (237.8, -175.3, -61.5); force (0.056, 1.818, 0.751)
H18: at (178.1, -4.9, -66.9); force (-0.113, 0.307, -0.513)
H19: at (146.9, 104.4, 299.7); force (-0.460, 0.050, 0.647)
H20: at (285.1, 139.2, 195.7); force (-2.354, -1.138, -0.324)
H21: at (115.3, 141.6, 131.9); force (-1.007, 1.040, -1.247)
H22: at (-135.0, -235.5, 54.7); force (-3.427, -1.832, 1.178)
H23: at (12.5, -246.1, -27.8); force (0.187, -0.142, -0.044)
H24: at (-28.6, -157.3, -244.4); force (-0.394, 1.107, 0.434)
H25: at (-92.6, 31.8, -386.4); force (-0.081, -0.061, -0.543)
H26: at (-225.0, 251.5, -42.0); force (-0.041, -0.167, 0.106)
H27: at (-158.5, 54.6, 102.1); force (-0.195, 0.394, 1.300)
H28: at (-47.3, -119.1, 442.7); force (-1.710, -0.552, 1.806)

Bond to hydrogen, length, relaxed length, force on H away from its neighbour:
C1–H16 105.2 109.1 2.133
C1–H17 113.3 108.9 -1.965
C1–H18 107.9 108.9 0.515
C3–H19 107.4 108.7 0.759
C3–H20 114.9 109.0 -2.605
C3–H21 105.5 108.9 1.897
C5–H22 102.6 109.2 4.037
C5–H23 108.9 109.0 0.219
C7–H24 110.8 108.1 -1.246
C8–H25 107.1 108.0 0.526
C12–H26 108.1 108.0 -0.082
C13–H27 106.0 108.2 1.322
O15–H28 93.2 96.0 2.546